Vibrations, computed (isolated molecules, harmonic)

**C[C@@H]1CCC=C1N(C)C, C8H15N**

Vibrational wavenumbers, cm⁻¹: 75, 104, 160, 192, 234, 243, 247, 300, 309, 361, 415, 486, 580, 657, 675, 783, 805, 839, 910, 940, 963, 983, 1032, 1058, 1079, 1105, 1125, 1126, 1160, 1179, 1208, 1238, 1250, 1309, 1320, 1331, 1357, 1360, 1400, 1414, 1445, 1474, 1489, 1494, 1500, 1502, 1506, 1511, 1513, 1527, 1675, 2969, 2975, 3012, 3030, 3046, 3058, 3072, 3085, 3092, 3102, 3107, 3113, 3131, 3140, 3212
Zero-point energy: 137.4 kcal/mol
Entropy at 298.15 K (vibrations below 60 cm^-1 counted as 60): 399.7 J/(mol K)
Rotational constants (GHz): 2.523, 1.309, 1.016

**C[C@@H]1CCC=C1[N+](=O)[O-], C6H9NO2**

Vibrational wavenumbers, cm⁻¹: 63, 111, 178, 213, 249, 275, 337, 437, 495, 551, 676, 743, 774, 808, 851, 883, 917, 938, 980, 1014, 1054, 1106, 1111, 1134, 1207, 1244, 1275, 1314, 1334, 1355, 1379, 1400, 1410, 1485, 1499, 1506, 1514, 1578, 1690, 3036, 3038, 3063, 3085, 3094, 3113, 3119, 3132, 3236
Zero-point energy: 92.9 kcal/mol
Entropy at 298.15 K (vibrations below 60 cm^-1 counted as 60): 377.0 J/(mol K)
Rotational constants (GHz): 2.745, 1.411, 1.039